Enthalpies of isomers (calculated, gas phase, 298.15 K):

C13H20ClNSi (±3 kJ/mol)

| isomer | relative enthalpy (kJ/mol) |
| --- | --- |
| CN(/C=C/[Si](C)(C)C)Cc1ccc(Cl)cc1 | 0 |
| CN(/C=C/c1ccc(Cl)cc1)C[Si](C)(C)C | 13 |

C17H31NOS2Si (±1.3 kJ/mol)

| isomer | relative enthalpy (kJ/mol) |
| --- | --- |
| CO[C@]1([Si](C)(C)CC#C[C@H]2CCCCS2)CS[C@H](N)[C@H](C)C1 | 23 |
| CO[C@]1([Si](C)(C)CC#C[C@H]2CCCCS2)CS[C@@H](N)[C@H](C)C1 | 0 |
| CO[C@]1([Si](C)(C)CC#C[C@H]2CCCCS2)CS[C@H](N)[C@@H](C)C1 | 2 |

C7H6F2N2O2 (±2 kJ/mol)

| isomer | relative enthalpy (kJ/mol) |
| --- | --- |
| O=C(O)Cc1nccc(C(F)F)n1 | 35 |
| O=C(O)Cc1ccnc(C(F)F)n1 | 42 |
| N#CC[C@H]1C(=O)NC(=O)[C@@H]1C(F)F | 0 |
| CC(=O)Oc1nccc(C(F)F)n1 | 65 |
| COC(=O)c1nccc(C(F)F)n1 | 110 |
| COC(=O)c1ccnc(C(F)F)n1 | 101 |

C3H7BO5 (±0.8 kJ/mol)

| isomer | relative enthalpy (kJ/mol) |
| --- | --- |
| O=C[C@H](O)[C@@H](O)B(O)O | 18 |
| O=C[C@H](O)[C@H](O)B(O)O | 0 |

C12H9ClOS (±1 kJ/mol)

| isomer | relative enthalpy (kJ/mol) |
| --- | --- |
| Clc1ccc([C@H]2O[C@H]2c2cccs2)cc1 | 5 |
| Clc1ccc([C@H]2O[C@@H]2c2cccs2)cc1 | 0 |

C14H19NO (±1.1 kJ/mol)

| isomer | relative enthalpy (kJ/mol) |
| --- | --- |
| COc1ccc(/C=C/[C@H]2C[C@H]2N(C)C)cc1 | 0 |
| COc1ccc(/C=C\[C@H]2C[C@H]2N(C)C)cc1 | 8 |
| COc1ccc(/C=C/[C@H]2C[C@@H]2N(C)C)cc1 | 0 |
| COc1ccc(/C=C\[C@H]2C[C@@H]2N(C)C)cc1 | 7 |

C21H38N2 (±1.4 kJ/mol)

| isomer | relative enthalpy (kJ/mol) |
| --- | --- |
| CN(CC1CCCC1)[C@H]1NCC[C@@H]1C[C@H]1CC[C@H]2CCCC[C@H]21 | 0 |
| CN(CC1CCCC1)[C@H]1NCC[C@H]1C[C@@H]1CC[C@H]2CCCC[C@H]21 | 10 |
| CN(CC1CCCC1)[C@H]1NCC[C@H]1C[C@@H]1CC[C@H]2CCCC[C@@H]21 | 9 |
| CN(CC1CCCC1)[C@H]1NCC[C@H]1C[C@H]1CC[C@H]2CCCC[C@@H]21 | 0 |

C13H21N3O2S (±3 kJ/mol)

| isomer | relative enthalpy (kJ/mol) |
| --- | --- |
| Cc1ccccc1CN[C@H]1CC[C@@H](S(N)(=O)=O)NC1 | 46 |
| NNc1ccccc1S(=O)(=O)C1(N)CCCCCC1 | 120 |
| CN[C@]1(C(C)(C)C)CCC[C@@H]1OC(=O)c1nncs1 | 111 |
| O=S(=O)(C[C@H]1CCCCN1)c1[nH]cc2c1NCCC2 | 70 |
| Nc1ccc(NCC2(S(N)(=O)=O)CCCCC2)cc1 | 0 |
| N#C[C@H]1N[C@@H]2CCCN[C@H]2[C@@H]1S[C@@H]1CCC[C@H](O)O1 | 80 |